Calculated reaction enthalpies from bond strengths (isolated molecules, 298.15 K, bond dissociation enthalpies in kJ/mol, ±2 kJ/mol)

CC(=O)c1cc2c(cc1F)CC2C + Cl -> CC(=O)c1cc2c(cc1F)CC2(C)Cl + [H][H]
Broken: C-H in CC(=O)c1cc2c(cc1F)CC2C 379.7, Cl-H in Cl 431.1
Formed: C-Cl in CC(=O)c1cc2c(cc1F)CC2(C)Cl 322.2, H-H in [H][H] 435.4
ΔH = 810.8 - 757.6 = 53.2 kJ/mol

FC(F)C1NCCO1 + ClCl -> Cl + FC(F)C1(Cl)NCCO1
Broken: H-C in FC(F)C1NCCO1 386.4, Cl-Cl in ClCl 242.0
Formed: H-Cl in Cl 431.1, C-Cl in FC(F)C1(Cl)NCCO1 341.0
ΔH = 628.4 - 772.1 = -143.7 kJ/mol